# Vibrations (computed, gas phase, harmonic)

## OC[C@@H]1COC[C@@H]2CCSC[C@H]12, C9H16O2S

Harmonic vibrations (cm^-1): 74, 112, 139, 161, 202, 227, 260, 278, 319, 341, 350, 375, 407, 457, 503, 548, 593, 609, 696, 782, 790, 861, 890, 926, 933, 951, 966, 980, 1011, 1038, 1046, 1088, 1107, 1126, 1128, 1151, 1167, 1185, 1203, 1228, 1240, 1258, 1282, 1306, 1311, 1322, 1333, 1342, 1367, 1381, 1388, 1393, 1408, 1414, 1428, 1433, 1470, 1478, 1484, 1504, 1514, 1524, 2978, 2990, 3003, 3016, 3016, 3027, 3045, 3048, 3054, 3074, 3090, 3093, 3095, 3108, 3113, 3840
Zero-point energy: 6.719 eV
Entropy at 298.15 K (vibrations below 60 cm^-1 counted as 60): 434.9 J/(mol K)
Rotational constants (GHz): 1.067, 0.713, 0.493

## OC[C@@H]1CS[C@H]2CC[C@@H](F)C[C@@H]2C1, C10H17FOS

Harmonic vibrations (cm^-1): 58, 87, 116, 137, 168, 200, 219, 247, 262, 314, 329, 347, 371, 399, 416, 421, 497, 535, 546, 708, 765, 781, 817, 840, 850, 880, 902, 934, 945, 987, 1006, 1042, 1045, 1059, 1085, 1094, 1114, 1123, 1138, 1143, 1164, 1194, 1215, 1228, 1241, 1260, 1268, 1288, 1300, 1303, 1329, 1338, 1368, 1376, 1388, 1392, 1396, 1400, 1404, 1408, 1454, 1469, 1473, 1484, 1492, 1500, 1523, 2988, 2990, 2993, 3020, 3022, 3032, 3036, 3037, 3044, 3047, 3058, 3068, 3081, 3093, 3099, 3121, 3864
Zero-point energy: 7.140 eV
Entropy at 298.15 K (vibrations below 60 cm^-1 counted as 60): 462.3 J/(mol K)
Rotational constants (GHz): 1.383, 0.399, 0.336

## OC[C@@H]1CSCS[C@H]1OC(F)(F)F, C6H9F3O2S2

Harmonic vibrations (cm^-1): 30, 54, 66, 107, 117, 163, 183, 218, 241, 251, 284, 328, 333, 389, 410, 467, 495, 578, 629, 642, 684, 693, 758, 789, 807, 829, 879, 915, 922, 974, 1058, 1078, 1106, 1139, 1166, 1184, 1199, 1208, 1223, 1256, 1271, 1291, 1296, 1309, 1358, 1366, 1416, 1437, 1444, 1473, 1529, 3016, 3051, 3058, 3064, 3084, 3086, 3113, 3132, 3871
Zero-point energy: 4.310 eV
Entropy at 298.15 K (vibrations below 60 cm^-1 counted as 60): 484.0 J/(mol K)
Rotational constants (GHz): 0.991, 0.442, 0.340

## OC[C@@H]1Cc2[nH]ccc2CCC[C@@H]1[C@@H](O)/C=N\O, C13H20N2O3

Harmonic vibrations (cm^-1): 40, 43, 75, 86, 104, 154, 160, 187, 202, 227, 239, 245, 268, 293, 310, 317, 360, 370, 394, 405, 438, 455, 461, 506, 540, 576, 622, 647, 685, 698, 701, 722, 734, 765, 809, 846, 854, 873, 888, 905, 909, 918, 928, 979, 984, 1015, 1045, 1059, 1071, 1076, 1093, 1104, 1108, 1133, 1154, 1163, 1180, 1191, 1233, 1244, 1266, 1268, 1288, 1302, 1310, 1319, 1331, 1339, 1353, 1366, 1375, 1378, 1381, 1390, 1402, 1416, 1432, 1444, 1464, 1480, 1488, 1492, 1508, 1511, 1512, 1522, 1635, 1714, 2978, 3008, 3014, 3020, 3021, 3025, 3029, 3066, 3068, 3070, 3074, 3082, 3105, 3189, 3240, 3272, 3683, 3701, 3839, 3846
Zero-point energy: 8.915 eV
Entropy at 298.15 K (vibrations below 60 cm^-1 counted as 60): 543.9 J/(mol K)
Rotational constants (GHz): 0.537, 0.352, 0.293

## OC[C@@H]1Cc2[nH]ccc2CCC[C@@H]1[C@H](O)/C=N/O, C13H20N2O3

Harmonic vibrations (cm^-1): 35, 45, 60, 92, 112, 142, 162, 188, 208, 219, 233, 238, 268, 295, 298, 303, 315, 378, 404, 422, 424, 448, 473, 486, 493, 525, 555, 617, 633, 639, 650, 697, 727, 768, 800, 828, 852, 899, 911, 918, 940, 951, 959, 975, 993, 1032, 1037, 1058, 1077, 1088, 1120, 1121, 1139, 1140, 1158, 1174, 1192, 1220, 1234, 1248, 1266, 1269, 1278, 1282, 1296, 1310, 1334, 1338, 1363, 1373, 1378, 1387, 1394, 1403, 1420, 1431, 1450, 1451, 1467, 1486, 1491, 1499, 1502, 1509, 1520, 1524, 1637, 1701, 2987, 2994, 3010, 3018, 3028, 3034, 3047, 3056, 3068, 3074, 3074, 3078, 3081, 3119, 3239, 3273, 3679, 3738, 3836, 3841
Zero-point energy: 8.905 eV
Entropy at 298.15 K (vibrations below 60 cm^-1 counted as 60): 549.7 J/(mol K)
Rotational constants (GHz): 0.436, 0.391, 0.287

## OC[C@@H]1Cc2[nH]ccc2CCC[C@@H]1[C@H](O)/C=N\O, C13H20N2O3

Harmonic vibrations (cm^-1): 44, 60, 72, 108, 140, 157, 180, 197, 206, 217, 244, 267, 285, 291, 301, 360, 372, 398, 408, 438, 456, 469, 485, 533, 553, 574, 621, 649, 688, 705, 728, 765, 777, 793, 825, 845, 853, 861, 886, 897, 911, 916, 924, 942, 987, 1012, 1018, 1048, 1068, 1075, 1094, 1108, 1124, 1143, 1158, 1184, 1199, 1203, 1243, 1248, 1276, 1292, 1295, 1304, 1319, 1332, 1341, 1356, 1364, 1371, 1380, 1383, 1389, 1400, 1418, 1423, 1443, 1445, 1481, 1488, 1490, 1494, 1507, 1510, 1517, 1521, 1631, 1718, 2998, 3012, 3012, 3016, 3019, 3023, 3026, 3036, 3067, 3070, 3073, 3081, 3093, 3142, 3239, 3272, 3608, 3679, 3725, 3840
Zero-point energy: 8.941 eV
Entropy at 298.15 K (vibrations below 60 cm^-1 counted as 60): 534.1 J/(mol K)
Rotational constants (GHz): 0.670, 0.298, 0.276